Geometry of CC(=O)c1nonc1/C=N\O, C5H5N3O3 (calculated, isolated molecules, Å, at the energy minimum):

Rotational constants (GHz): 2.006, 0.819, 0.584

16
C5H5N3O3
C 0.61 1.63 2.40
C 0.47 1.26 0.95
O 0.76 2.01 0.04
C -0.04 -0.11 0.65
N -0.36 -0.93 1.61
O -0.79 -2.06 1.00
N -0.74 -1.95 -0.37
C -0.28 -0.75 -0.61
C -0.05 -0.16 -1.93
N -0.25 -0.69 -3.08
O -0.74 -1.98 -3.01
H 1.29 0.93 2.89
H 0.99 2.64 2.47
H -0.35 1.54 2.90
H 0.33 0.84 -1.95
H -0.83 -2.22 -3.94